## Proton affinities (computed, isolated molecules, 298.15 K, ±0.5 kcal/mol)

### CCc1cnccc1S

| ion formed | atom | proton affinity (kcal/mol) |
| --- | --- | --- |
| CCc1c[nH+]ccc1S | N | 229.0 |
| CCc1cnccc1[SH2+] | S | 182.2 |

### COC=C(C)COC

| ion formed | atom | proton affinity (kcal/mol) |
| --- | --- | --- |
| COCC(C)=C[OH+]C | O | 209.2 |
| COC=C(C)C[OH+]C | O | 209.1 |

### OC(CBr)CC1CC1

| ion formed | atom | proton affinity (kcal/mol) |
| --- | --- | --- |
| [OH2+]C(CBr)CC1CC1 | O | 195.8 |

### CSCC=CS

| ion formed | atom | proton affinity (kcal/mol) |
| --- | --- | --- |
| C[SH+]CC=CS | S | 201.6 |
| CSCC=C[SH2+] | S | 189.5 |

### OB(O)CCOC1CC1

| ion formed | atom | proton affinity (kcal/mol) |
| --- | --- | --- |
| OB(O)CC[OH+]C1CC1 | O | 199.7 |

### C#CN(O)c1ccco1

| ion formed | atom | proton affinity (kcal/mol) |
| --- | --- | --- |
| C#C[NH+](O)c1ccco1 | N | 190.4 |

### C=CCSC#N

| ion formed | atom | proton affinity (kcal/mol) |
| --- | --- | --- |
| C=CCSC#[NH+] | N | 192.8 |
| C=CC[SH+]C#N | S | 167.5 |

### NC(=O)C=CCCO

| ion formed | atom | proton affinity (kcal/mol) |
| --- | --- | --- |
| NC(=[OH+])C=CCCO | O | 219.5 |

### FC1C=CCOO1

| ion formed | atom | proton affinity (kcal/mol) |
| --- | --- | --- |
| FC1C=CC[OH+]O1 | O | 173.7 |
| FC1C=CCO[OH+]1 | O | 170.7 |

### O=C(O)CC=CCBr

| ion formed | atom | proton affinity (kcal/mol) |
| --- | --- | --- |
| OC(=[OH+])CC=CCBr | O | 198.4 |
| O=C([OH2+])CC=CCBr | O | 180.0 |

### C=CCSCOC(C)=O

| ion formed | atom | proton affinity (kcal/mol) |
| --- | --- | --- |
| C=CCSCOC(C)=[OH+] | O | 200.8 |
| C=CC[SH+]COC(C)=O | S | 200.1 |
| C=CCSC[OH+]C(C)=O | O | 185.4 |